## Reaction enthalpies from bond strengths, calculated (gas phase, 298.15 K, bond dissociation enthalpies in kcal/mol, from a machine-learned potential, ±0.6 kcal/mol)

COC(=O)CC1(CO)CCCCS1 + Br -> COC(=O)CBr + OCC1CCCCS1; broken C-C in COC(=O)CC1(CO)CCCCS1 79.9, Br-H in Br 87.2; formed C-Br in COC(=O)CBr 62.8, C-H in OCC1CCCCS1 92.9; ΔH 167.1 - 155.7 = 11.4 kcal/mol

O=C(Cc1ccccc1)Cc1ccco1 + Br -> O=C(Br)Cc1ccccc1 + Cc1ccco1; broken C-C in O=C(Cc1ccccc1)Cc1ccco1 69.4, Br-H in Br 87.2; formed C-Br in O=C(Br)Cc1ccccc1 69.5, C-H in Cc1ccco1 87.0; ΔH 156.6 - 156.5 = 0.1 kcal/mol